Calculated positions (Å) and forces (eV/Å, ±0.009), a distorted molecule. Atoms in the order of the SMILES, hydrogens last

OCC[C@@H](O)CCF

Energy above the relaxed shape: 0.839 eV

atom x y z Fx Fy Fz
O1 -2.573 -0.138 1.623 -0.231 0.102 0.172
C2 -1.568 0.850 1.712 0.018 -0.091 -0.048
C3 -0.810 1.051 0.407 0.484 0.974 0.045
C4 0.167 -0.070 0.103 -0.305 2.043 0.541
O5 -0.690 -1.148 0.166 3.589 -6.063 -2.628
C6 0.884 0.140 -1.224 -0.090 -0.262 -0.054
C7 2.052 -0.791 -1.430 0.054 0.076 0.004
F8 1.618 -2.125 -1.405 -0.123 -0.031 0.078
H9 -2.164 -0.906 1.213 -0.039 0.103 0.064
H10 -2.073 1.774 1.989 0.003 0.001 -0.008
H11 -0.856 0.610 2.511 0.011 0.006 0.014
H12 -1.527 1.142 -0.412 0.046 -0.041 -0.006
H13 -0.245 1.985 0.466 -0.108 0.149 0.039
H14 0.914 -0.109 0.907 0.075 -0.072 0.014
H15 -0.007 -1.987 -0.235 -3.339 3.125 1.785
H16 0.166 0.028 -2.038 -0.003 0.007 -0.029
H17 1.275 1.160 -1.263 -0.029 -0.014 0.046
H18 2.534 -0.634 -2.392 0.008 -0.008 -0.011
H19 2.789 -0.691 -0.632 -0.021 -0.002 -0.019